# Calculated geometry (gas phase, Å, at the energy minimum)

23
C8H11NO3
O -0.718 0.909 -0.615
C 0.568 0.943 -1.250
C -2.261 0.079 1.512
N 1.267 -0.244 -0.813
C 1.855 3.182 -0.629
H -0.103 -1.126 1.885
H 2.886 4.279 0.473
H -2.921 -0.207 2.317
H -0.308 -2.949 0.488
H 0.418 0.883 -2.333
H -2.461 -1.744 0.497
H 1.593 -0.075 0.134
C -2.003 -0.761 0.510
O 2.475 4.313 -0.395
H -1.687 -0.633 -1.575
C -1.119 -0.447 -0.655
C 1.261 2.177 -0.911
O 0.722 -1.554 1.637
C 0.225 -1.264 -0.740
C 0.504 -2.221 0.408
H -1.831 1.070 1.524
H 0.217 -1.845 -1.665
H 1.421 -2.766 0.195

Structure: C=C[C@H]1O[C@@H](C#CO)N[C@H]1CO